**Isomers (computed, isolated molecules, 298.15 K, ±0.2 kcal/mol)**

**C6H10O3S**

| isomer | relative enthalpy (kcal/mol) |
| --- | --- |
| COC(=O)[C@H]1CO[C@H](S)C1 | 0.0 |
| COC(=O)[C@H]1CO[C@@H](S)C1 | 0.4 |

**C13H17NO**

| isomer | relative enthalpy (kcal/mol) |
| --- | --- |
| C=CCC/C(=N\C)c1ccc(OC)cc1 | 0.0 |
| C=CCC/C(=N/C)c1ccc(OC)cc1 | 0.0 |